# Computed geometry (gas phase, Å, at the energy minimum)

## C=C(C)CC(=O)CC1CCC1, C10H16O

Rotational constants (GHz): 1.854, 0.591, 0.565

27
C=C(C)CC(=O)CC1CCC1 C10H16O
H -3.513 2.022 -0.304
H 1.440 1.712 -0.680
C -1.752 0.999 0.696
H -0.129 2.353 1.176
H 0.384 -3.297 -1.917
H -1.891 0.147 0.027
H 1.358 -3.388 1.403
H 2.691 -0.667 -0.847
C 1.043 -2.486 -1.640
H -1.850 0.665 1.726
H -2.783 2.894 1.055
C 0.667 1.028 -0.311
C -2.585 2.213 0.229
H 0.326 0.457 -1.179
C 1.257 -2.178 -0.359
H 1.530 -1.943 -2.439
C -0.479 1.787 0.313
O 1.211 0.174 1.853
H -1.399 2.272 -1.607
C 2.166 -1.039 0.033
C 0.604 -2.919 0.769
C -1.361 2.674 -0.593
H -1.140 3.739 -0.640
H -0.067 -3.689 0.395
C 1.343 0.078 0.652
H 0.039 -2.239 1.408
H 2.888 -1.371 0.779

## C=C(C)CC(=O)CCC, C8H14O

Rotational constants (GHz): 2.321, 0.986, 0.945

23
C=C(C)CC(=O)CCC C8H14O
H -0.446 0.635 1.387
H 1.440 -2.826 -0.739
H -1.117 -2.175 1.843
H 2.315 2.903 0.260
H 1.946 1.471 1.220
H -1.765 1.632 0.823
H 0.068 3.134 1.311
H -1.880 -1.210 -1.491
C -0.879 0.481 -0.689
C -0.376 -1.872 -0.110
C -0.751 1.301 0.575
C 0.669 -2.173 -1.142
C 1.650 2.044 0.340
H 1.803 1.421 -0.539
C -0.349 -2.399 1.116
H -0.080 3.060 -0.437
H 1.136 -1.257 -1.504
H 0.218 -2.657 -2.009
C 0.195 2.483 0.445
O -0.523 0.893 -1.772
C -1.464 -0.913 -0.528
H -2.252 -0.898 0.224
H 0.440 -3.076 1.415